## Conformers, computed (gas phase, atoms numbered as in the SMILES, hydrogens last, from a machine-learned potential, ±0.1 kcal/mol)

### Nc1cnc(O)cn1

conformer	shape	ΔE (kcal/mol)
1	H9-N1-C2-C3 32°; N4-C5-O6-H12 0°	0.00
2	H9-N1-C2-C3 31°; N4-C5-O6-H12 -179°	4.14

### N[P@H]CC1CC1

conformer	shape	ΔE (kcal/mol)
1	H7-N1-P2-C3 61°; N1-P2-C3-C4 -53°; P2-C3-C4-C5 159°	0.00
2	H7-N1-P2-C3 70°; N1-P2-C3-C4 -48°; P2-C3-C4-C5 -81°	0.10
3	H7-N1-P2-C3 -104°; N1-P2-C3-C4 -46°; P2-C3-C4-C5 160°	0.19
4	H7-N1-P2-C3 66°; N1-P2-C3-C4 74°; P2-C3-C4-C5 153°	0.64
5	H7-N1-P2-C3 66°; N1-P2-C3-C4 -170°; P2-C3-C4-C5 154°	0.79

### N#CCC[C@H](F)CO

conformer	shape	ΔE (kcal/mol)
1	C2-C3-C4-C5 -63°; C3-C4-C5-F6 -60°; C4-C5-C7-O8 56°; C5-C7-O8-H16 65°	0.00
2	C2-C3-C4-C5 -178°; C3-C4-C5-F6 -58°; C4-C5-C7-O8 -178°; C5-C7-O8-H16 -59°	0.73
3	C2-C3-C4-C5 -179°; C3-C4-C5-F6 -59°; C4-C5-C7-O8 57°; C5-C7-O8-H16 64°	0.90
4	C2-C3-C4-C5 -64°; C3-C4-C5-F6 -63°; C4-C5-C7-O8 -64°; C5-C7-O8-H16 -77°	1.55
5	C2-C3-C4-C5 -175°; C3-C4-C5-F6 59°; C4-C5-C7-O8 66°; C5-C7-O8-H16 63°	1.80

### C=Cc1ccc(C=O)s1

conformer	shape	ΔE (kcal/mol)
1	C1-C2-C3-C4 -180°; C5-C6-C7-O8 180°	0.00
2	C1-C2-C3-C4 0°; C5-C6-C7-O8 179°	1.00
3	C1-C2-C3-C4 -179°; C5-C6-C7-O8 0°	1.26
4	C1-C2-C3-C4 1°; C5-C6-C7-O8 0°	2.16

### CCNC(=O)c1cccc(S)c1

conformer	shape	ΔE (kcal/mol)
1	C1-C2-N3-C4 -79°; C2-N3-C4-O5 -5°; N3-C4-C6-C7 22°; C9-C10-S11-H22 177°	0.00
2	C1-C2-N3-C4 80°; C2-N3-C4-O5 4°; N3-C4-C6-C7 -23°; C9-C10-S11-H22 1°	0.34
3	C1-C2-N3-C4 -81°; C2-N3-C4-O5 -4°; N3-C4-C6-C7 -158°; C9-C10-S11-H22 -8°	0.36
4	C1-C2-N3-C4 -170°; C2-N3-C4-O5 4°; N3-C4-C6-C7 -20°; C9-C10-S11-H22 -176°	0.45
5	C1-C2-N3-C4 -80°; C2-N3-C4-O5 2°; N3-C4-C6-C7 155°; C9-C10-S11-H22 177°	0.71

### C[S@](=O)CC(=O)NCCC(=O)O

conformer	shape	ΔE (kcal/mol)
1	C1-S2-C4-C5 57°; S2-C4-C5-O6 -121°; C4-C5-N7-C8 -174°; C5-N7-C8-C9 75°; N7-C8-C9-C10 50°; hydrogen bond N7-H···O3 2.01 Å	0.00
2	C1-S2-C4-C5 53°; S2-C4-C5-O6 -128°; C4-C5-N7-C8 -175°; C5-N7-C8-C9 -76°; N7-C8-C9-C10 -177°; hydrogen bond N7-H···O3 1.97 Å	1.66
3	C1-S2-C4-C5 179°; S2-C4-C5-O6 135°; C4-C5-N7-C8 -179°; C5-N7-C8-C9 81°; N7-C8-C9-C10 66°; hydrogen bond N7-H···O3 2.08 Å	2.26
4	C1-S2-C4-C5 178°; S2-C4-C5-O6 132°; C4-C5-N7-C8 179°; C5-N7-C8-C9 -75°; N7-C8-C9-C10 -179°; hydrogen bond N7-H···O3 2.03 Å	2.97